Relaxed molecules, computed positions (Å). Atoms in the order of the SMILES, hydrogens last

CC(=O)OCC(=O)OCC(N)=O

atom x y z
C1 2.443 -2.058 -1.381
C2 1.430 -1.491 -0.442
O3 1.551 -0.475 0.200
O4 0.322 -2.251 -0.390
C5 -0.692 -1.726 0.456
C6 -1.165 -0.378 -0.047
O7 -1.196 -0.052 -1.200
O8 -1.549 0.385 0.987
C9 -2.011 1.700 0.656
C10 -0.912 2.745 0.565
N11 0.359 2.323 0.713
O12 -1.236 3.903 0.389
H13 2.588 -3.117 -1.182
H14 2.067 -1.958 -2.398
H15 3.375 -1.516 -1.278
H16 -1.513 -2.437 0.412
H17 -0.334 -1.632 1.477
H18 -2.542 1.688 -0.292
H19 -2.684 1.992 1.455
H20 0.617 1.351 0.727
H21 1.080 3.007 0.568

Angles: C1–C2–O3 126°, C1–C2–O4 112°, O3–C2–O4 123°, C2–O4–C5 114°, O4–C5–C6 111°, C5–C6–O7 125°, C5–C6–O8 110°, O7–C6–O8 125°, C6–O8–C9 116°, O8–C9–C10 114°, C9–C10–N11 117°, C9–C10–O12 118°, N11–C10–O12 124°

CS/C(O)=C/C(=O)Cc1cccs1

atom x y z
C1 -1.778 4.240 -0.338
S2 -1.826 2.466 -0.642
C3 -0.398 1.952 0.208
O4 0.311 2.884 0.801
C5 -0.045 0.625 0.242
C6 1.138 0.256 0.942
O7 1.856 1.094 1.529
C8 1.561 -1.201 1.026
C9 0.916 -2.132 0.054
C10 -0.134 -2.980 0.268
C11 -0.530 -3.687 -0.901
C12 0.231 -3.360 -1.986
S13 1.425 -2.198 -1.589
H14 -1.819 4.445 0.726
H15 -0.885 4.678 -0.771
H16 -2.662 4.641 -0.828
H17 1.085 2.374 1.226
H18 -0.648 -0.113 -0.262
H19 2.648 -1.214 0.941
H20 1.327 -1.531 2.041
H21 -0.608 -3.090 1.233
H22 -1.333 -4.406 -0.933
H23 0.161 -3.743 -2.990

Angles: C1–S2–C3 101°, S2–C3–O4 117°, S2–C3–C5 121°, O4–C3–C5 122°, C3–C5–C6 118°, C5–C6–O7 122°, C5–C6–C8 120°, O7–C6–C8 117°, C6–C8–C9 116°, C8–C9–C10 128°, C8–C9–S13 121°, C10–C9–S13 111°, C9–C10–C11 113°, C10–C11–C12 112°, C11–C12–S13 112°, C9–S13–C12 92°

C3=C5 E: S2 and C6 on opposite sides

C#CCCC=C=Cc1ccco1

atom x y z
C1 1.111 0.289 2.130
C2 1.477 -0.668 1.492
C3 1.936 -1.818 0.716
C4 2.485 -1.429 -0.655
C5 1.451 -0.873 -1.598
C6 0.179 -0.753 -1.328
C7 -1.099 -0.615 -1.056
C8 -1.677 0.576 -0.465
C9 -1.175 1.773 -0.055
C10 -2.285 2.523 0.440
C11 -3.374 1.727 0.297
O12 -3.025 0.536 -0.254
H13 0.772 1.123 2.691
H14 1.105 -2.515 0.592
H15 2.712 -2.337 1.279
H16 2.942 -2.308 -1.114
H17 3.283 -0.692 -0.532
H18 1.804 -0.555 -2.574
H19 -1.789 -1.421 -1.278
H20 -0.142 2.067 -0.101
H21 -2.276 3.519 0.846
H22 -4.416 1.852 0.524

Angles: C1–C2–C3 179°, C2–C3–C4 113°, C3–C4–C5 114°, C4–C5–C6 125°, C5–C6–C7 179°, C6–C7–C8 124°, C7–C8–C9 134°, C7–C8–O12 116°, C9–C8–O12 110°, C8–C9–C10 106°, C9–C10–C11 106°, C10–C11–O12 111°, C8–O12–C11 107°

C#C[C@@H]1N[C@@H]1c1ccc(Cl)cc1

atom x y z
C1 -2.773 -0.154 1.581
C2 -2.507 0.131 0.442
C3 -2.179 0.507 -0.910
N4 -1.670 -0.554 -1.796
C5 -0.759 0.517 -1.391
C6 0.375 0.161 -0.504
C7 0.478 -1.101 0.077
C8 1.538 -1.401 0.924
C9 2.495 -0.431 1.186
Cl10 3.819 -0.802 2.241
C11 2.412 0.832 0.617
C12 1.348 1.119 -0.229
H13 -3.003 -0.416 2.583
H14 -2.833 1.251 -1.347
H15 -2.003 -0.396 -2.739
H16 -0.540 1.287 -2.122
H17 -0.274 -1.844 -0.143
H18 1.626 -2.378 1.376
H19 3.169 1.572 0.832
H20 1.278 2.101 -0.678

Angles: C1–C2–C3 178°, C2–C3–N4 117°, C2–C3–C5 121°, N4–C3–C5 59°, C3–N4–C5 61°, C3–C5–N4 60°, C3–C5–C6 122°, N4–C5–C6 118°, C5–C6–C7 122°, C5–C6–C12 119°, C7–C6–C12 119°, C6–C7–C8 120°, C7–C8–C9 119°, C8–C9–Cl10 119°, C8–C9–C11 121°, Cl10–C9–C11 119°, C9–C11–C12 119°, C6–C12–C11 121°